Calculated conformers (gas phase, atoms numbered as in the SMILES, hydrogens last, ±0.004 eV)

C#C/C(C=O)=C\C=C:

conformer  shape                              ΔE (eV)
1          C2-C3-C4-O5 0°; C3-C6-C7-C8 -180°  0.000
2          C2-C3-C4-O5 0°; C3-C6-C7-C8 0°     0.146

C#CC/C(=C/C=C)C(=O)B(O)O:

conformer  shape                                                                                                                            ΔE (eV)
1          C2-C3-C4-C5 -128°; C4-C5-C6-C7 180°; C3-C4-C8-O9 -150°; C4-C8-B10-O11 12°; C8-B10-O11-H20 178°; hydrogen bond O12-H···O9 2.20 Å  0.000
2          C2-C3-C4-C5 -115°; C4-C5-C6-C7 43°; C3-C4-C8-O9 41°; C4-C8-B10-O11 16°; C8-B10-O11-H20 175°; hydrogen bond O12-H···O9 2.26 Å     0.107
3          C2-C3-C4-C5 92°; C4-C5-C6-C7 44°; C3-C4-C8-O9 30°; C4-C8-B10-O11 -162°; C8-B10-O11-H20 -3°                                       0.167